Conformers of NC[C@]12CCCC[C@H]1CC[C@@H]2/C=N\O (calculated, gas phase, atoms numbered as in the SMILES, hydrogens last, machine-learned potential, ±0.4 kJ/mol):

conformer,shape,ΔE (kJ/mol)
1,H15-N1-C2-C3 150°; N1-C2-C3-C4 176°; C10-C11-C12-N13 155°; C12-N13-O14-H34 -176°; C2 on C3 axial; C11 on C3 equatorial; C9 on C8 axial,0.00
2,H15-N1-C2-C3 -168°; N1-C2-C3-C4 -62°; C10-C11-C12-N13 -34°; C12-N13-O14-H34 179°; C2 on C3 axial; C11 on C3 equatorial; C9 on C8 axial,7.63
3,H15-N1-C2-C3 -77°; N1-C2-C3-C4 -178°; C10-C11-C12-N13 148°; C12-N13-O14-H34 -177°,9.31